## Conformers (computed, isolated molecules, atoms numbered as in the SMILES, hydrogens last, from a machine-learned potential, ±0.1 kcal/mol)

### CN([C@@H]1CCCC[C@H]1NO)[C@H]1CCCN1

conformer: shape | relative energy (kcal/mol)
1: C1-N2-C3-C4 79°; C7-C8-N9-O10 69°; C8-N9-O10-H30 -121°; C1-N2-C11-C12 -63°; N2 on C3 equatorial; N9 on C8 equatorial; hydrogen bond N9-H···N15 2.13 Å; hydrogen bond N15-H···O10 2.20 Å | 0.00
2: C1-N2-C3-C4 -81°; C7-C8-N9-O10 -160°; C8-N9-O10-H30 -70°; C1-N2-C11-C12 -71°; N2 on C3 equatorial; N9 on C8 equatorial; hydrogen bond O10-H···N2 1.98 Å | 1.57
3: C1-N2-C3-C4 -86°; C7-C8-N9-O10 67°; C8-N9-O10-H30 -125°; C1-N2-C11-C12 -175°; N2 on C3 equatorial; N9 on C8 equatorial | 4.11
4: C1-N2-C3-C4 76°; C7-C8-N9-O10 -61°; C8-N9-O10-H30 -122°; C1-N2-C11-C12 -78°; N2 on C3 equatorial; N9 on C8 equatorial | 4.19
5: C1-N2-C3-C4 88°; C7-C8-N9-O10 -55°; C8-N9-O10-H30 -126°; C1-N2-C11-C12 -56°; N2 on C3 equatorial; N9 on C8 equatorial | 4.88

### CN([C@@H]1CCCN1)[C@@H]1CCCC[C@@H]1NO

1: C1-N2-C3-C4 -76°; C1-N2-C8-C9 19°; C12-C13-N14-O15 70°; C13-N14-O15-H38 -126°; N2 on C8 equatorial; N14 on C13 axial | 0.00
2: C1-N2-C3-C4 -80°; C1-N2-C8-C9 23°; C12-C13-N14-O15 -58°; C13-N14-O15-H38 -45°; N2 on C8 axial; N14 on C13 equatorial; hydrogen bond O15-H···N2 1.88 Å | 0.83
3: C1-N2-C3-C4 62°; C1-N2-C8-C9 -15°; C12-C13-N14-O15 58°; C13-N14-O15-H38 124°; N2 on C8 axial; N14 on C13 equatorial | 1.79
4: C1-N2-C3-C4 70°; C1-N2-C8-C9 28°; C12-C13-N14-O15 50°; C13-N14-O15-H38 124°; N2 on C8 axial; N14 on C13 equatorial | 1.97
5: C1-N2-C3-C4 -51°; C1-N2-C8-C9 88°; C12-C13-N14-O15 70°; C13-N14-O15-H38 -125°; N2 on C8 axial; N14 on C13 equatorial | 4.47

### CN([C@@H]1CCCN1)[C@@H]1CCCC[C@H]1NO

1: C1-N2-C3-C4 75°; C1-N2-C8-C9 -140°; C12-C13-N14-O15 75°; C13-N14-O15-H38 -122°; N2 on C8 equatorial; N14 on C13 equatorial; hydrogen bond N14-H···N7 2.18 Å | 0.00
2: C1-N2-C3-C4 -64°; C1-N2-C8-C9 65°; C12-C13-N14-O15 60°; C13-N14-O15-H38 96°; hydrogen bond O15-H···N7 1.94 Å | 2.79
3: C1-N2-C3-C4 -60°; C1-N2-C8-C9 57°; C12-C13-N14-O15 -83°; C13-N14-O15-H38 125°; hydrogen bond N14-H···N7 2.14 Å | 3.55
4: C1-N2-C3-C4 171°; C1-N2-C8-C9 -142°; C12-C13-N14-O15 71°; C13-N14-O15-H38 -123°; N2 on C8 equatorial; N14 on C13 equatorial | 4.18
5: C1-N2-C3-C4 -50°; C1-N2-C8-C9 -78°; C12-C13-N14-O15 -81°; C13-N14-O15-H38 125° | 5.24

### CN([C@@H]1CCCN1)[C@@H]1COC[C@@H]2CNCC[C@@H]21

1: C1-N2-C3-C4 61°; C1-N2-C8-C9 -54°; N2 on C8 equatorial; C13 on C12 equatorial; C16 on C17 axial; C11 on C12 axial; C8 on C17 equatorial | 0.00
2: C1-N2-C3-C4 59°; C1-N2-C8-C9 32°; N2 on C8 equatorial; C13 on C12 equatorial; C16 on C17 axial; C11 on C12 axial; C8 on C17 equatorial | 1.08
3: C1-N2-C3-C4 -78°; C1-N2-C8-C9 22°; N2 on C8 equatorial; C13 on C12 equatorial; C16 on C17 axial; C11 on C12 axial; C8 on C17 equatorial | 1.32
4: C1-N2-C3-C4 165°; C1-N2-C8-C9 -12°; N2 on C8 equatorial; C13 on C12 equatorial; C16 on C17 axial; C11 on C12 axial; C8 on C17 equatorial | 5.20
5: C1-N2-C3-C4 156°; C1-N2-C8-C9 -28°; N2 on C8 equatorial; C13 on C12 equatorial; C16 on C17 axial; C11 on C12 axial; C8 on C17 equatorial | 5.38